Enthalpies of isomers (calculated, gas phase, 298.15 K, ±0.2 kcal/mol)

C11H13NO2:

isomer,enthalpy above the lowest of these (kcal/mol)
Nc1ccc(/C=C/C(=O)CCO)cc1,0.0
Nc1ccc(/C=C\C(=O)CCO)cc1,5.0

C10H12O2S:

isomer,enthalpy above the lowest of these (kcal/mol)
COc1ccc([C@@H]2O[C@H]2SC)cc1,0.0
COc1ccc([C@@H]2O[C@@H]2SC)cc1,0.9